Reaction energies (computed, gas phase, 298.15 K, ±2 to 6 kJ/mol)

reaction	reaction enthalpy (kJ/mol)	ΔG (kJ/mol)
N#Cc1c(C(F)(F)F)ccn1C(F)(F)F + O[N+](=O)[O-] -> N#Cc1c(C(F)(F)F)c([N+](=O)[O-])cn1C(F)(F)F + O	-87	-79
N#Cc1c(C(F)(F)F)ccn1C(F)(F)F + C -> C#N + Cc1c(C(F)(F)F)ccn1C(F)(F)F	3	1
N#Cc1c(F)c(SCCN)nc(NCc2nnno2)c1C(F)(F)F + C -> CCSc1nc(NCc2nnno2)c(C(F)(F)F)c(C#N)c1F + CN	27	15
N#Cc1c(F)c(SCCN)nc(NCc2nnno2)c1C(F)(F)F + OO -> N#Cc1c(F)c(S(=O)CCN)nc(NCc2nnno2)c1C(F)(F)F + O	-173	-170
N#Cc1c(S(N)(=O)=O)nsc1F + C -> C#N + Cc1c(S(N)(=O)=O)nsc1F	-4	-7
N#Cc1c(S(N)(=O)=O)nsc1F + O -> NC(=O)c1c(S(N)(=O)=O)nsc1F	-98	-48
N#Cc1c[nH]c(S(=O)(=O)NC(OCC[N+](=O)[O-])C(F)(F)F)n1 + O -> NC(=O)c1c[nH]c(S(=O)(=O)NC(OCC[N+](=O)[O-])C(F)(F)F)n1	-95	-48
N#Cc1c[nH]c(S(=O)(=O)NC(OCC[N+](=O)[O-])C(F)(F)F)n1 + ClCl -> N#Cc1c[nH]c(S(=O)(=O)NC(Cl)(OCC[N+](=O)[O-])C(F)(F)F)n1 + Cl	-90	-83
N#Cc1c[nH]nc1Cl + O[N+](=O)[O-] -> N#Cc1c(Cl)n[nH]c1[N+](=O)[O-] + O	-85	-79
N#Cc1c[nH]nc1Cl + C -> C#N + Cc1c[nH]nc1Cl	28	24
N#Cc1cc(C(=O)N(B(O)O)c2cncs2)c(Cl)c(C(N)(F)F)c1 + O[N+](=O)[O-] -> N#Cc1cc(C(=O)N(B(O)O)c2cnc([N+](=O)[O-])s2)c(Cl)c(C(N)(F)F)c1 + O	-97	-89
N#Cc1cc(C(=O)N(B(O)O)c2cncs2)c(Cl)c(C(N)(F)F)c1 + ClCl -> N#Cc1cc(C(N)(F)F)c(Cl)c(C(=O)N(B(O)O)c2cncs2)c1Cl + Cl	-115	-111
N#Cc1cc(C(CO)C(N)=O)c(C=NO)cc1C(F)F + O -> NC(=O)c1cc(C(CO)C(N)=O)c(C=NO)cc1C(F)F	-61	-12
N#Cc1cc(C(CO)C(N)=O)c(C=NO)cc1C(F)F + ClCl -> N#Cc1cc(C(Cl)(CO)C(N)=O)c(C=NO)cc1C(F)F + Cl	-96	-91
N#Cc1cc(C=Nc2cc(F)nc(N)n2)co1 + O[N+](=O)[O-] -> N#Cc1cc(C=Nc2nc(N)nc(F)c2[N+](=O)[O-])co1 + O	-81	-76
N#Cc1cc(C=Nc2cc(F)nc(N)n2)co1 + O -> NC(=O)c1cc(C=Nc2cc(F)nc(N)n2)co1	-93	-47
N#Cc1cc(F)cc(C(=O)O)c1S(N)(=O)=O + O[N+](=O)[O-] -> N#Cc1cc(F)c([N+](=O)[O-])c(C(=O)O)c1S(N)(=O)=O + O	-72	-66
N#Cc1cc(F)cc(C(=O)O)c1S(N)(=O)=O + ClCl -> N#Cc1c(Cl)c(F)cc(C(=O)O)c1S(N)(=O)=O + Cl	-100	-97
N#Cc1cc(OC(F)(F)F)ccc1OC(F)(F)F + ClCl -> N#Cc1c(OC(F)(F)F)ccc(OC(F)(F)F)c1Cl + Cl	-103	-100
N#Cc1cc(OC(F)(F)F)ccc1OC(F)(F)F + ClCl -> N#Cc1cc(OC(F)(F)F)cc(Cl)c1OC(F)(F)F + Cl	-102	-98
N#Cc1cc(OCO)nc(C(=O)O)c1 + CO -> COC(=O)c1cc(C#N)cc(OCO)n1 + O	-23	-18
N#Cc1cc(OCO)nc(C(=O)O)c1 + O[N+](=O)[O-] -> N#Cc1cc(C(=O)O)nc(OCO)c1[N+](=O)[O-] + O	-71	-67
N#Cc1cc(S(N)(=O)=O)ccn1 + O -> NC(=O)c1cc(S(N)(=O)=O)ccn1	-106	-59